Calculated geometry (gas phase, Å, at the energy minimum)

37
C10H16N6O3SSi
H 3.7642 0.6663 -0.6870
O -2.0752 -3.0778 -1.2658
O -3.3843 -1.3325 -2.4372
N 1.5446 -0.6865 1.0474
N -0.2822 -2.0397 0.8961
H -1.8325 1.8262 -3.0069
C 4.2172 0.0412 0.0826
H 4.3822 -0.9528 -0.3333
H 3.8590 -2.2246 2.4483
C -0.4291 -0.9837 0.0268
H 1.3027 -2.4534 2.2194
N 0.8939 0.9747 -0.5749
C -4.3660 2.1194 -2.8561
C -3.4821 1.4234 -1.8629
C 2.7990 1.6587 2.2758
C -1.2213 0.6252 -1.4723
C 0.6867 -0.1286 0.1164
H -5.1324 2.6725 -2.3235
C 0.8793 -1.8114 1.4639
O -3.8885 1.0204 -0.7878
Si 3.1226 -0.0231 1.5732
H -3.8127 2.7838 -3.5163
H 3.7296 2.1175 2.6134
N -0.1098 1.3688 -1.3482
H -4.8440 1.3489 -3.4605
H 5.1887 0.4665 0.3393
C 3.7371 -1.2197 2.8536
H 3.0733 -1.2716 3.7171
N -3.7392 -1.7573 -0.0354
C -1.4184 -0.6319 -0.8793
N -2.1907 1.2318 -2.2792
H 2.3563 2.3037 1.5170
H 2.1187 1.6091 3.1263
S -2.7051 -1.8045 -1.2811
H 4.7142 -0.8919 3.2118
H -4.1312 -0.8268 0.0750
H -3.3246 -2.1402 0.8042

Structure: CC(=O)Nc1nnc2c(ncn2[Si](C)(C)C)c1S(N)(=O)=O

33
C13H14N4OS
H 5.2990 1.0217 -3.0266
H 1.7490 0.6914 0.8037
C -2.7176 1.0397 3.5031
N 0.4269 -1.3534 -3.2906
N -0.5340 -1.5258 -2.4501
H 3.6745 1.4667 -2.4273
C -0.1735 -0.0449 1.3998
H -3.1109 -1.7902 1.5595
H 4.3785 -0.0487 -1.9291
C -1.4475 -1.2348 -0.2616
C 1.5591 -0.6796 -2.8730
H -2.0343 -1.4799 2.9124
S 0.0357 0.5823 3.0363
N 2.4744 -0.5866 -3.8953
O 4.3290 -0.0805 -5.0282
C 3.7411 -0.0129 -3.9708
C 0.8644 0.1426 0.5138
N 1.7824 -0.1799 -1.6859
C -1.3527 -0.7669 1.0257
H -3.4812 0.7922 1.5019
H -3.4304 1.8320 3.7463
C -1.3893 1.6997 3.1748
C 4.3155 0.6528 -2.7574
C -0.3980 -1.0381 -1.1836
C -3.3043 0.1815 2.3911
H -2.3174 -1.7848 -0.5961
H -1.4458 2.2827 2.2549
C -2.4586 -1.0403 2.0063
H -1.1000 2.3789 3.9768
H 2.1717 -1.0138 -4.7583
H -4.2808 -0.1745 2.7226
C 0.7717 -0.3623 -0.7990
H -2.5965 0.4339 4.4039

Structure: CC(=O)Nc1nnc2cc3c(cc2n1)SCCCC3

26
C11H6F3N5O
H 1.4087 -3.2337 1.7558
C 0.8663 -1.2450 1.1660
H 0.1695 3.1506 -0.9408
C 0.8417 1.3599 1.4230
F -0.6761 -2.6603 -3.2955
O 0.6834 4.8998 1.5722
N -1.6951 0.5475 -2.5014
N 0.1850 0.9148 0.3854
C -0.3948 3.6645 -0.1662
C -0.4846 -1.0339 -0.8459
H -1.2738 3.0544 0.0284
H -0.6831 4.6560 -0.4968
H 1.4759 2.8993 2.5429
C -1.1599 -0.1732 -1.7707
C 0.2183 -3.2171 -0.0351
C -0.4623 -2.4129 -0.9697
C 0.8776 -2.6427 1.0239
F -1.0650 -4.3953 -2.0853
C 0.1931 -0.4302 0.2451
F -2.4779 -2.7743 -2.1215
C -1.1779 -3.0675 -2.1297
C 0.4261 3.8294 1.0740
N 0.9374 2.6888 1.7150
H 0.2137 -4.2873 -0.1639
N 1.5301 -0.6824 2.2286
N 1.5237 0.5906 2.3624

Structure: CC(=O)Nc1nnc2ccc(C(F)(F)F)c(C#N)c2n1

25
C7H9BClN3O4
N -1.9229 0.8450 0.4253
O -2.2490 -4.5968 -0.2215
O 1.6537 1.1188 -0.1769
H -0.6749 2.4543 0.4089
H 1.2615 3.0829 -0.7459
O 4.2688 1.7991 -0.4903
N -1.2609 -2.6029 -0.1475
H 3.8204 0.9503 -0.5413
C 1.8568 2.5333 -0.0130
Cl 1.5688 -1.7518 -0.5390
C -0.7231 1.3845 0.2793
H -0.4448 -3.1452 -0.3878
C 0.4180 0.6268 -0.0236
H 1.5309 2.8447 0.9821
C -1.0625 -1.2465 -0.0037
B 3.4049 2.8043 -0.2142
N -2.1001 -0.4623 0.2856
C 0.2354 -0.7331 -0.1693
C -3.7122 -2.8008 0.3440
O 3.8342 4.0838 -0.0972
H -4.4336 -3.6087 0.4016
C -2.3950 -3.4101 -0.0230
H -4.0131 -2.0630 -0.3951
H -3.6423 -2.2726 1.2913
H 4.7810 4.1661 -0.2289

Structure: CC(=O)Nc1nncc(OCB(O)O)c1Cl

23
C10H9N3O
H 1.7815 0.5034 -0.0961
O 0.4058 1.9171 -1.4631
C 1.5773 -2.8721 -0.4697
H -1.1508 2.2347 1.2236
C -0.5600 -1.9643 0.1551
H -1.0829 4.2906 -0.4054
N -2.1676 0.1529 0.9096
H -0.1841 -4.0593 -0.1978
N -2.6761 -1.1087 0.9326
H 2.2070 -3.7122 -0.7257
H 3.1827 -1.4403 -0.6349
C -0.0336 2.4363 -0.4611
C 2.1320 -1.5761 -0.4214
C -0.0671 3.9283 -0.2477
C -0.9324 0.3623 0.5285
C -1.9176 -2.0991 0.5460
C -0.0159 -0.6687 0.1644
H -2.3817 -3.0777 0.5634
C 1.3549 -0.4859 -0.1138
C 0.2501 -3.0690 -0.1816
H 0.5895 4.3996 -0.9705
N -0.5485 1.7151 0.6025
H 0.2376 4.1930 0.7629

Structure: CC(=O)Nc1nncc2ccccc12

14
C4H5N3O2
O -0.6455 -2.0559 -0.3102
C -0.2084 -0.8089 -0.0224
N 0.3759 -0.7078 1.1241
C -0.2604 -2.7381 0.8070
N -0.4559 0.1264 -0.9848
H 1.5251 1.5290 0.3486
H -0.0076 1.8844 1.0946
O -0.4368 2.1277 -1.9770
H -0.9281 -0.1945 -1.8148
C 0.5792 2.0434 0.1926
H -0.4844 -3.7866 0.8559
C -0.1285 1.4851 -1.0010
H 0.7401 3.1009 0.0171
N 0.3355 -2.0050 1.6702

Structure: CC(=O)Nc1nnco1